Vibrations (computed, isolated molecules, harmonic)

CP(C)[C@H]1CC[C@@H](C[C@H]2NCC[C@H](C(C)(C)C)N2)CCOC1, C18H37N2OP

Harmonic vibrations (cm^-1): 18, 29, 41, 49, 60, 77, 88, 116, 132, 161, 170, 172, 195, 215, 216, 222, 235, 240, 261, 263, 272, 280, 305, 308, 318, 331, 336, 342, 358, 377, 395, 414, 434, 446, 452, 471, 489, 529, 537, 541, 594, 667, 674, 718, 724, 750, 768, 797, 808, 816, 829, 861, 867, 878, 883, 906, 911, 920, 935, 948, 951, 953, 958, 962, 972, 996, 1011, 1013, 1037, 1039, 1049, 1052, 1059, 1095, 1106, 1114, 1124, 1136, 1150, 1166, 1170, 1181, 1204, 1210, 1218, 1235, 1250, 1260, 1273, 1284, 1297, 1298, 1303, 1311, 1316, 1329, 1331, 1338, 1346, 1350, 1358, 1372, 1374, 1389, 1392, 1394, 1396, 1400, 1402, 1404, 1411, 1415, 1421, 1427, 1464, 1470, 1472, 1475, 1478, 1480, 1484, 1486, 1488, 1492, 1494, 1495, 1498, 1499, 1504, 1505, 1510, 1514, 1525, 1530, 2989, 2995, 3005, 3006, 3012, 3017, 3018, 3024, 3026, 3029, 3030, 3032, 3032, 3035, 3042, 3046, 3060, 3061, 3066, 3069, 3081, 3083, 3087, 3091, 3093, 3094, 3097, 3100, 3107, 3112, 3113, 3117, 3118, 3118, 3124, 3496, 3508
Zero-point energy: 1418.4 kJ/mol
Entropy at 298.15 K (vibrations below 60 cm^-1 counted as 60): 687.5 J/(mol K)
Rotational constants (GHz): 0.359, 0.158, 0.133

CP(C)[C@H]1CC[C@@H](C[C@H]2NCC[C@@H](C(C)(C)C)N2)CCOC1, C18H37N2OP

Harmonic vibrations (cm^-1): 26, 32, 44, 54, 63, 82, 106, 112, 130, 150, 175, 184, 188, 195, 208, 222, 230, 234, 252, 258, 269, 281, 285, 301, 303, 316, 330, 346, 357, 373, 387, 400, 416, 455, 477, 482, 500, 508, 531, 550, 602, 628, 683, 726, 737, 756, 768, 790, 814, 816, 829, 842, 856, 880, 890, 895, 913, 920, 947, 952, 954, 960, 964, 967, 971, 997, 1011, 1019, 1029, 1037, 1045, 1062, 1064, 1105, 1119, 1130, 1134, 1144, 1154, 1166, 1169, 1180, 1202, 1208, 1214, 1219, 1252, 1254, 1262, 1279, 1295, 1299, 1305, 1308, 1315, 1322, 1330, 1334, 1340, 1354, 1364, 1373, 1380, 1381, 1391, 1396, 1397, 1400, 1404, 1406, 1413, 1423, 1427, 1432, 1464, 1467, 1469, 1475, 1478, 1478, 1480, 1486, 1486, 1492, 1492, 1494, 1497, 1498, 1504, 1504, 1511, 1520, 1527, 1538, 2975, 2978, 2996, 3004, 3011, 3015, 3020, 3022, 3025, 3025, 3025, 3029, 3030, 3031, 3033, 3044, 3051, 3056, 3061, 3076, 3082, 3084, 3089, 3090, 3092, 3095, 3098, 3101, 3107, 3110, 3112, 3115, 3122, 3122, 3126, 3471, 3484
Zero-point energy: 1417.5 kJ/mol
Entropy at 298.15 K (vibrations below 60 cm^-1 counted as 60): 689.2 J/(mol K)
Rotational constants (GHz): 0.331, 0.163, 0.128